**Vibrations of CC(=O)/C=C/C=C/C=C/C1CCC1, C12H16O, calculated (gas phase, harmonic)**

Vibrational wavenumbers, cm⁻¹: 28, 43, 50, 70, 111, 143, 148, 170, 173, 222, 241, 281, 328, 378, 438, 448, 486, 565, 574, 595, 649, 781, 801, 816, 831, 861, 902, 913, 939, 948, 955, 991, 993, 1010, 1030, 1038, 1047, 1094, 1156, 1168, 1192, 1205, 1220, 1246, 1257, 1258, 1265, 1280, 1283, 1288, 1322, 1324, 1325, 1338, 1397, 1402, 1480, 1482, 1489, 1492, 1517, 1630, 1670, 1690, 1725, 3048, 3054, 3056, 3062, 3070, 3117, 3119, 3119, 3121, 3136, 3138, 3146, 3152, 3160, 3167, 3174
Zero-point energy: 6.759 eV
Entropy at 298.15 K (vibrations below 60 cm^-1 counted as 60): 499.4 J/(mol K)
Rotational constants (GHz): 4.223, 0.168, 0.166